# Geometry (computed, isolated molecules, Å, at the energy minimum)

27
C11H11BrN2OS
C 2.131 -2.481 0.228
C 0.007 -2.087 0.431
H -1.223 0.175 -1.364
C 0.608 -1.033 -1.579
H -2.076 -2.274 -0.058
H 2.338 1.992 -0.197
H -0.294 2.765 -1.383
C 1.034 -1.848 -0.409
O 0.382 -2.807 1.485
H -2.401 3.482 -0.202
C -1.652 2.850 0.241
Br 0.224 0.488 2.950
H 0.787 -1.542 -2.527
S 1.569 0.500 -1.810
C -0.387 1.527 1.520
C -1.303 -1.512 0.039
C 0.284 1.711 0.334
N 1.764 -3.056 1.349
C -1.611 2.242 1.472
H 3.167 -2.550 -0.063
C -0.936 -0.872 -1.335
H -2.354 2.301 2.247
H -1.647 -0.771 0.760
N -0.501 2.534 -0.428
H 1.964 0.452 0.569
C 1.594 1.195 -0.136
H -1.469 -1.380 -2.136
SMILES: Brc1cc[nH]c1CS[C@@H]1CCc2oncc21

33
C16H15NO
C -0.194 1.273 1.266
C -2.710 -0.743 -0.537
C -2.105 0.194 0.219
N -0.405 -5.176 -3.259
H -0.779 2.136 1.563
H -0.049 -0.576 0.315
C -2.197 -4.192 -1.950
H 2.985 1.593 3.372
H -2.730 0.974 0.639
C 1.382 3.602 1.166
H -2.737 -5.130 -1.987
C -0.842 -1.778 -1.874
H 0.609 3.560 0.412
C 3.430 3.681 3.051
H 3.628 5.756 2.523
H -0.732 -6.075 -2.946
C -2.082 -1.872 -1.234
C -0.280 -2.867 -2.524
C -2.753 -3.097 -1.309
H 0.598 -5.159 -3.338
H 1.815 5.672 0.841
H 0.674 -2.763 -3.024
H -3.789 -0.682 -0.628
C 3.095 4.834 2.345
C -0.701 0.246 0.574
C -0.944 -4.094 -2.559
H -0.320 -0.831 -1.890
C 1.717 2.465 1.893
C 2.074 4.787 1.405
C 2.744 2.496 2.831
H 4.226 3.706 3.782
H -3.726 -3.194 -0.844
O 1.098 1.254 1.707
SMILES: Nc1ccc(/C=C\C=C\Oc2ccccc2)cc1

18
C8H7ClS2
S 2.711 -1.412 -1.315
C 2.402 -0.732 0.344
H 1.070 0.908 -1.118
C 1.002 -1.041 0.806
C -0.932 1.614 -1.074
C -2.189 1.467 -0.505
H 2.479 -2.684 -0.967
C -0.100 -0.177 0.339
H -1.551 -1.056 1.646
C -1.383 -0.306 0.886
C 0.104 0.795 -0.648
H 3.117 -1.152 1.043
C -2.423 0.509 0.476
Cl -3.481 2.488 -1.022
H -0.770 2.355 -1.843
S 0.779 -2.328 1.789
H -3.409 0.410 0.906
H 2.574 0.340 0.258
SMILES: S=C(CS)c1ccc(Cl)cc1

19
C6H10O2S
C -1.288 -2.062 -2.353
C -0.206 -0.490 -1.014
C -0.378 0.792 -0.238
H 1.714 1.248 -0.529
H 0.813 2.443 0.418
C 0.062 0.725 2.402
O -1.337 -0.813 -1.655
H -0.060 1.705 2.860
C 1.310 0.670 1.534
H -0.510 -2.040 -3.111
O 0.800 -1.153 -1.055
H 0.054 -0.035 3.179
H -2.265 -2.180 -2.807
H 1.570 -0.366 1.319
H -1.086 -2.872 -1.657
H -0.956 1.490 -0.840
C 0.948 1.377 0.234
H 2.156 1.144 2.032
S -1.341 0.416 1.279
SMILES: COC(=O)[C@@H]1CCCS1